Bond strengths, computed (isolated molecules, 298.15 K, ±1.8 kJ/mol)

Nc1cc(N)sn1

bond: radicals formed, bond dissociation enthalpy (kJ/mol)
C-H: Nc1[c]c(N)sn1 + hydrogen atom ([H]), 488
C-N: Nc1c[c]sn1 + amino radical ([NH2]), 444
C-N: amino radical ([NH2]) + Nc1c[c]ns1, 440
N-H: [NH]c1cc(N)sn1 + hydrogen atom ([H]), 386
N-H: [NH]c1cc(N)ns1 + hydrogen atom ([H]), 365

SC[SiH2]Br

Br-Si: [SiH2]CS + bromine atom ([Br]), 401
Si-H: SC[SiH]Br + hydrogen atom ([H]), 382
C-H: S[CH][SiH2]Br + hydrogen atom ([H]), 373
S-H: [S]C[SiH2]Br + hydrogen atom ([H]), 359
C-Si: [CH2]S + [SiH2]Br, 344
C-S: sulfanyl radical ([SH]) + [CH2][SiH2]Br, 304

O=CCSCCO

O-H: [O]CCSCC=O + hydrogen atom ([H]), 448
C-O: [CH2]CSCC=O + hydroxyl radical ([OH]), 395
C-H: O=CCS[CH]CO + hydrogen atom ([H]), 394
C-H: O=CCSC[CH]O + hydrogen atom ([H]), 381
C-H: O=[C]CSCCO + hydrogen atom ([H]), 378
C-H: O=C[CH]SCCO + hydrogen atom ([H]), 356
C-C: [CH2]SCC=O + [CH2]O, 342
C-S: O=CC[S] + [CH2]CO, 322
C-C: formyl radical ([CH]=O) + [CH2]SCCO, 320
C-S: [CH2]C=O + OCC[S], 281

CCCCC=[N+]=[N-]

C-H: [CH2]CCCC=[N+]=[N-] + hydrogen atom ([H]), 423
C-H: CC[CH]CC=[N+]=[N-] + hydrogen atom ([H]), 415
C-H: C[CH]CCC=[N+]=[N-] + hydrogen atom ([H]), 413
C-H: CCCC[C]=[N+]=[N-] + hydrogen atom ([H]), 399
C-C: methyl radical ([CH3]) + [CH2]CCC=[N+]=[N-], 374
C-C: ethyl radical ([CH2]C) + [CH2]CC=[N+]=[N-], 373
C-C: [CH2]CCC + [CH]=[N+]=[N-], 359
C-H: CCC[CH]C=[N+]=[N-] + hydrogen atom ([H]), 308
C-C: [CH2]CC + [CH2]C=[N+]=[N-], 297

O=CC=CC1CC1

C-C: [CH]=CC=O + [CH]1CC1, 471
C-H: O=C[C]=CC1CC1 + hydrogen atom ([H]), 463
C-H: O=CC=CC1[CH]C1 + hydrogen atom ([H]), 452
C-H: O=CC=[C]C1CC1 + hydrogen atom ([H]), 450
C-C: formyl radical ([CH]=O) + [CH]=CC1CC1, 410
C-H: O=CC=C[C]1CC1 + hydrogen atom ([H]), 387
C-H: O=[C]C=CC1CC1 + hydrogen atom ([H]), 378

Cc1cscc1S

C-H: Cc1cs[c]c1S + hydrogen atom ([H]), 494
C-H: Cc1[c]scc1S + hydrogen atom ([H]), 493
C-C: methyl radical ([CH3]) + Sc1[c]csc1, 449
C-S: Cc1[c]csc1 + sulfanyl radical ([SH]), 377
C-H: [CH2]c1cscc1S + hydrogen atom ([H]), 375
S-H: Cc1cscc1[S] + hydrogen atom ([H]), 323

CC=C(C1CC1)P(C)C

C-H: CC=C(C1[CH]C1)P(C)C + hydrogen atom ([H]), 453
C-H: C[C]=C(C1CC1)P(C)C + hydrogen atom ([H]), 439
C-C: CC=[C]P(C)C + [CH]1CC1, 416
C-C: methyl radical ([CH3]) + [CH]=C(C1CC1)P(C)C, 410
C-H: [CH2]P(C)C(=CC)C1CC1 + hydrogen atom ([H]), 406
C-H: CC=C([C]1CC1)P(C)C + hydrogen atom ([H]), 397
C-H: [CH2]C=C(C1CC1)P(C)C + hydrogen atom ([H]), 352
C-P: CC=[C]C1CC1 + C[P]C, 331
C-P: CC=C([P]C)C1CC1 + methyl radical ([CH3]), 292

c1snc2c1CCCC2

C-H: [c]1snc2c1CCCC2 + hydrogen atom ([H]), 487
C-H: [CH]1CCc2nscc2C1 + hydrogen atom ([H]), 415
C-H: [CH]1CCc2csnc2C1 + hydrogen atom ([H]), 414
C-H: [CH]1CCCc2csnc21 + hydrogen atom ([H]), 367
C-H: [CH]1CCCc2nscc21 + hydrogen atom ([H]), 366